# Effects of one substituent (calculated, isolated molecules, 298.15 K, ±0.03 eV)

## Addition of methanol to the carbonyl group with CO

substituent: molecule; product; reaction enthalpy (eV)
H: O=C(CCO)c1ccccc1; COC(O)(CCO)c1ccccc1; -0.251
bromo: O=C(CCO)c1cccc(Br)c1; COC(O)(CCO)c1cccc(Br)c1; -0.377
nitro: O=C(CCO)c1cccc([N+](=O)[O-])c1; COC(O)(CCO)c1cccc([N+](=O)[O-])c1; -0.414
acetamido: CC(=O)Nc1cccc(C(=O)CCO)c1; COC(O)(CCO)c1cccc(NC(C)=O)c1; -0.228
cyano: N#Cc1cccc(C(=O)CCO)c1; COC(O)(CCO)c1cccc(C#N)c1; -0.312

## Bond dissociation enthalpy

substituent: molecule; product; bond dissociation enthalpy (eV)
phenyl: O=C(Cc1ccccc1)c1cccc(Cl)c1; O=C(Cc1ccccc1)c1[c]ccc(Cl)c1 + [H]; 4.874
chloro: O=C(CCl)c1cccc(Cl)c1; O=C(CCl)c1[c]ccc(Cl)c1 + [H]; 4.895
amino: NCC(=O)c1cccc(Cl)c1; NCC(=O)c1[c]ccc(Cl)c1 + [H]; 4.872
acetyl: CC(=O)CC(=O)c1cccc(Cl)c1; CC(=O)CC(=O)c1[c]ccc(Cl)c1 + [H]; 4.924
H: CC(=O)c1cccc(Cl)c1; CC(=O)c1[c]ccc(Cl)c1 + [H]; 4.886

## Proton affinity

substituent: molecule; product; proton affinity (eV)
aminomethyl: COCNC(CN)C(=O)O; COC[NH2+]C(CN)C(=O)O; 9.899
methoxymethyl: COCNC(COC)C(=O)O; COC[NH2+]C(COC)C(=O)O; 9.852
2-furyl: COCNC(C(=O)O)c1ccco1; COC[NH2+]C(C(=O)O)c1ccco1; 9.676
4-cyanophenyl: COCNC(C(=O)O)c1ccc(C#N)cc1; COC[NH2+]C(C(=O)O)c1ccc(C#N)cc1; 9.380
H: COCNCC(=O)O; COC[NH2+]CC(=O)O; 9.466